## Conformers, computed (isolated molecules, atoms numbered as in the SMILES, hydrogens last, ±0.4 kJ/mol)

### CO[C@]12CCC[C@@H]1CC[C@@H]2NS(=O)(=O)c1cccnn1

conformer,shape,energy above the lowest (kJ/mol)
1,C1-O2-C3-C4 -32°; C9-C10-N11-S12 133°; C10-N11-S12-O13 -41°; N11-S12-C15-C16 -129°,0.00
2,C1-O2-C3-C4 -34°; C9-C10-N11-S12 132°; C10-N11-S12-O13 -40°; N11-S12-C15-C16 -133°,0.04
3,C1-O2-C3-C4 -47°; C9-C10-N11-S12 150°; C10-N11-S12-O13 -176°; N11-S12-C15-C16 146°,2.40
4,C1-O2-C3-C4 -40°; C9-C10-N11-S12 157°; C10-N11-S12-O13 22°; N11-S12-C15-C16 -127°,4.48
5,C1-O2-C3-C4 -40°; C9-C10-N11-S12 119°; C10-N11-S12-O13 -25°; N11-S12-C15-C16 134°,5.15

### S[C@H]1O[C@H]1c1cccs1

conformer,shape,energy above the lowest (kJ/mol)
1,H10-S1-C2-O3 -62°; O3-C4-C5-C6 1°,0.00
2,H10-S1-C2-O3 -58°; O3-C4-C5-C6 180°,1.91

### S[C@H]1O[C@@H]1c1cccs1

conformer,shape,energy above the lowest (kJ/mol)
1,H10-S1-C2-O3 87°; O3-C4-C5-C6 -13°,0.00
2,H10-S1-C2-O3 -177°; O3-C4-C5-C6 158°,3.58
3,H10-S1-C2-O3 -173°; O3-C4-C5-C6 -13°,5.36